Reaction enthalpies from bond strengths, calculated (isolated molecules, 298.15 K, bond dissociation enthalpies in kcal/mol, from a machine-learned potential, ±0.5 kcal/mol)

CC(N)(O)C1CCC1 + bromine (BrBr) → CC(N)(O)Br + bromocyclobutane (BrC1CCC1): ΔH -10.1 kcal/mol
  broken: C-C in CC(N)(O)C1CCC1 86.9, Br-Br in bromine (BrBr) 46.0
  formed: C-Br in CC(N)(O)Br 70.0, C-Br in bromocyclobutane (BrC1CCC1) 73.0

isopropylacetylene (C#CC(C)C) + bromine (BrBr) → hydrogen bromide (Br) + C#CC(C)(C)Br: ΔH -11.5 kcal/mol
  broken: H-C in isopropylacetylene (C#CC(C)C) 86.5, Br-Br in bromine (BrBr) 46.0
  formed: H-Br in hydrogen bromide (Br) 87.2, C-Br in C#CC(C)(C)Br 56.8

CCCC(C)(C)C=O + chloromethane (CCl) → acetaldehyde (CC=O) + CCCC(C)(C)Cl: ΔH -5.0 kcal/mol
  broken: C-C in CCCC(C)(C)C=O 81.2, C-Cl in chloromethane (CCl) 83.6
  formed: C-C in acetaldehyde (CC=O) 84.4, C-Cl in CCCC(C)(C)Cl 85.4

CCC(=O)CC(C)(C)C + chloromethane (CCl) → CCCC(=O)CC(C)(C)C + hydrogen chloride (Cl): ΔH -7.4 kcal/mol
  broken: C-H in CCC(=O)CC(C)(C)C 101.6, C-Cl in chloromethane (CCl) 83.6
  formed: C-C in CCCC(=O)CC(C)(C)C 89.6, H-Cl in hydrogen chloride (Cl) 103.0

C#CC(C)(C)CN + hydrogen sulfide (S) → NCS + isopropylacetylene (C#CC(C)C): ΔH 5.5 kcal/mol
  broken: C-C in C#CC(C)(C)CN 70.2, S-H in hydrogen sulfide (S) 90.9
  formed: C-S in NCS 69.1, C-H in isopropylacetylene (C#CC(C)C) 86.5

C=CC(C=O)C(C)(C)C + water (O) → CC(C)(C)C(O)C=O + ethylene (C=C): ΔH 9.2 kcal/mol
  broken: C-C in C=CC(C=O)C(C)(C)C 89.6, O-H in water (O) 118.6
  formed: C-O in CC(C)(C)C(O)C=O 88.5, C-H in ethylene (C=C) 110.5